Conformers of NCC[P@@](CNC(=O)NC1CCC1)c1csc(Br)c1, computed (gas phase, atoms numbered as in the SMILES, hydrogens last, machine-learned potential, ±0.004 eV):

conformer	shape	relative energy (eV)
1	H20-N1-C2-C3 -59°; N1-C2-C3-P4 -63°; C2-C3-P4-C5 -172°; C3-P4-C5-N6 57°; P4-C5-N6-C7 -109°	0.000
2	H20-N1-C2-C3 170°; N1-C2-C3-P4 -59°; C2-C3-P4-C5 91°; C3-P4-C5-N6 155°; P4-C5-N6-C7 135°	0.078
3	H20-N1-C2-C3 -179°; N1-C2-C3-P4 -67°; C2-C3-P4-C5 -179°; C3-P4-C5-N6 -71°; P4-C5-N6-C7 101°	0.079
4	H20-N1-C2-C3 67°; N1-C2-C3-P4 179°; C2-C3-P4-C5 -173°; C3-P4-C5-N6 156°; P4-C5-N6-C7 86°	0.104
5	H20-N1-C2-C3 -61°; N1-C2-C3-P4 64°; C2-C3-P4-C5 85°; C3-P4-C5-N6 173°; P4-C5-N6-C7 83°	0.122